Computed proton affinities (isolated molecules, 298.15 K, ±0.02 eV):

**CC(C)(C)CSCC(N)=O**

| ion formed | atom | proton affinity (eV) |
| --- | --- | --- |
| CC(C)(C)CSCC(N)=[OH+] | O | 9.267 |
| CC(C)(C)C[SH+]CC(N)=O | S | 9.027 |

**C=CCCC(C)N(C)C**

| ion formed | atom | proton affinity (eV) |
| --- | --- | --- |
| C=CCCC(C)[NH+](C)C | N | 10.271 |

**COC1C=N1**

| ion formed | atom | proton affinity (eV) |
| --- | --- | --- |
| C[OH+]C1C=N1 | O | 8.048 |

**NC(=O)CC(=O)NCS**

| ion formed | atom | proton affinity (eV) |
| --- | --- | --- |
| NC(=O)CC(=[OH+])NCS | O | 9.438 |
| NC(=[OH+])CC(=O)NCS | O | 9.433 |

**C=CC(F)OC(=O)CC#CC**

| ion formed | atom | proton affinity (eV) |
| --- | --- | --- |
| C=CC(F)OC(=[OH+])CC#CC | O | 8.717 |

**CSCCC(C)C(=O)O**

| ion formed | atom | proton affinity (eV) |
| --- | --- | --- |
| CSCCC(C)C(O)=[OH+] | O | 8.984 |
| C[SH+]CCC(C)C(=O)O | S | 8.867 |

**C=CC=C(C=O)CO**

| ion formed | atom | proton affinity (eV) |
| --- | --- | --- |
| C=CC=C(C=[OH+])CO | O | 9.080 |

**FC(F)(F)ON=Cc1ccnc(CCn2cncn2)c1**

| ion formed | atom | proton affinity (eV) |
| --- | --- | --- |
| FC(F)(F)ON=Cc1cc[nH+]c(CCn2cncn2)c1 | N | 9.927 |
| FC(F)(F)ON=Cc1ccnc(CCn2c[nH+]cn2)c1 | N | 9.703 |
| FC(F)(F)O[NH+]=Cc1ccnc(CCn2cncn2)c1 | N | 8.673 |
| FC(F)(F)[OH+]N=Cc1ccnc(CCn2cncn2)c1 | O | 7.146 |

**COC(=O)c1cocc1C=O**

| ion formed | atom | proton affinity (eV) |
| --- | --- | --- |
| COC(=[OH+])c1cocc1C=O | O | 9.340 |
| COC(=O)c1cocc1C=[OH+] | O | 9.327 |

**CC(=O)NCN(C)C(=O)CC=O**

| ion formed | atom | proton affinity (eV) |
| --- | --- | --- |
| CC(=O)NCN(C)C(=[OH+])CC=O | O | 9.781 |
| CC(=[OH+])NCN(C)C(=O)CC=O | O | 9.746 |